Calculated geometry and vibrations (gas phase, Å, at the energy minimum)

NC(=O)N(N)[C@@H]1[C@@H](C(=O)Br)SCC[C@@H]1F, C7H11BrFN3O2S:

26
NC(=O)N(N)[C@@H]1[C@@H](C(=O)Br)SCC[C@@H]1F
H -1.40 -2.61 -1.70
F -1.83 -0.92 0.20
C 1.38 -0.39 2.02
C -0.71 -1.76 -1.71
O 0.33 3.32 -0.11
H 0.26 -2.11 -2.06
H 1.34 -0.34 -0.48
O 2.12 -1.21 1.50
Br 2.54 2.23 -1.31
S -0.12 0.73 -2.75
H -1.16 1.41 -0.70
C 0.70 2.35 -0.69
H -0.17 -2.05 0.36
N 0.50 0.36 1.25
C -0.55 -1.26 -0.29
H -2.23 -0.34 -2.33
H -1.32 -1.06 -3.66
N 1.38 -0.10 3.34
N -0.54 1.03 1.93
C -1.24 -0.68 -2.65
H -1.42 0.58 1.73
H 1.90 -0.72 3.93
C -0.14 1.13 -0.98
H 0.62 0.45 3.71
H -0.57 1.99 1.62
C 0.35 -0.05 -0.14

Vibrational wavenumbers, cm⁻¹: 34, 56, 62, 90, 98, 131, 137, 154, 203, 240, 263, 276, 293, 298, 344, 378, 400, 410, 460, 485, 507, 561, 590, 596, 632, 638, 698, 721, 776, 800, 856, 885, 910, 937, 946, 978, 1050, 1078, 1095, 1110, 1128, 1170, 1198, 1210, 1241, 1263, 1282, 1323, 1351, 1354, 1361, 1388, 1391, 1408, 1450, 1471, 1476, 1592, 1702, 1755, 1816, 3048, 3065, 3079, 3099, 3101, 3111, 3125, 3482, 3571, 3614, 3756
Zero-point energy: 123.7 kcal/mol
Entropy at 298.15 K (vibrations below 60 cm^-1 counted as 60): 527.2 J/(mol K)
Rotational constants (GHz): 0.472, 0.396, 0.275

NC(=O)N(N)[C@@H]1[C@@H](F)CCS[C@H]1C(=O)Br, C7H11BrFN3O2S:

26
NC(=O)N(N)[C@@H]1[C@@H](F)CCS[C@H]1C(=O)Br
S 1.41 0.28 2.34
H -1.05 -0.06 0.70
H 0.39 3.36 0.50
F -1.04 1.86 -1.03
N -2.60 -1.42 -0.42
C -1.75 -1.19 -1.48
O -0.34 -2.48 1.44
C 0.29 2.33 0.87
H 0.92 1.48 -1.01
Br 2.32 -3.12 1.42
H 1.72 2.59 2.47
C 1.54 1.93 1.62
C -0.18 -0.03 0.05
O -2.09 -1.29 -2.64
N 0.43 -0.59 -2.20
H 1.91 -0.61 0.15
C 0.07 1.43 -0.32
C 1.03 -0.61 0.79
H 0.66 -1.49 -2.61
H -2.18 -1.83 0.41
H -0.58 2.29 1.52
H -0.10 -0.10 -2.92
C 0.73 -2.03 1.21
H 2.42 1.98 0.98
N -0.45 -0.84 -1.13
H -3.46 -1.84 -0.71

Vibrational wavenumbers, cm⁻¹: 28, 50, 64, 80, 100, 125, 144, 170, 189, 245, 260, 275, 283, 322, 336, 369, 383, 434, 463, 476, 508, 529, 561, 582, 608, 669, 699, 744, 783, 798, 855, 864, 924, 994, 1020, 1032, 1061, 1089, 1105, 1116, 1129, 1157, 1168, 1223, 1227, 1273, 1303, 1316, 1345, 1354, 1357, 1380, 1409, 1420, 1430, 1474, 1495, 1638, 1702, 1773, 1824, 3050, 3051, 3076, 3084, 3106, 3119, 3125, 3455, 3547, 3562, 3687
Zero-point energy: 123.8 kcal/mol
Entropy at 298.15 K (vibrations below 60 cm^-1 counted as 60): 528.7 J/(mol K)
Rotational constants (GHz): 0.529, 0.317, 0.231

NC(=O)N(N)[C@H]1[C@@H](C(=O)Br)SCC[C@@H]1F, C7H11BrFN3O2S:

26
NC(=O)N(N)[C@H]1[C@@H](C(=O)Br)SCC[C@@H]1F
C -0.58 -1.20 -0.54
C -0.43 -0.50 2.50
H 1.41 -0.89 -3.63
C 0.88 -0.52 -2.76
C 1.82 0.19 -1.80
H 0.24 2.21 1.37
H -1.19 -0.45 4.35
N -0.29 0.30 1.38
S 0.15 -1.99 -2.00
C 1.08 0.76 -0.62
H 2.59 -0.50 -1.46
Br -3.36 -1.61 -1.20
H -1.25 1.07 3.51
H 1.18 -0.96 0.62
C 0.40 -0.30 0.23
O -0.13 -1.68 2.46
H 2.32 1.02 -2.32
O -1.90 0.71 -1.20
H 0.37 1.52 -0.95
H 0.09 0.15 -3.10
N -0.60 1.66 1.47
F 2.01 1.42 0.21
H -0.86 -2.01 0.12
C -1.82 -0.45 -0.97
N -0.88 0.14 3.61
H -1.24 1.90 0.72

Vibrational wavenumbers, cm⁻¹: 31, 52, 78, 92, 108, 137, 151, 166, 181, 221, 243, 281, 309, 315, 346, 380, 389, 423, 449, 470, 482, 557, 572, 604, 610, 628, 694, 760, 773, 793, 852, 880, 928, 944, 956, 1021, 1055, 1067, 1096, 1099, 1151, 1170, 1194, 1235, 1246, 1279, 1290, 1324, 1341, 1344, 1351, 1373, 1409, 1429, 1465, 1476, 1495, 1593, 1704, 1748, 1804, 3050, 3051, 3074, 3096, 3112, 3113, 3119, 3478, 3565, 3616, 3757
Zero-point energy: 123.9 kcal/mol
Entropy at 298.15 K (vibrations below 60 cm^-1 counted as 60): 525.0 J/(mol K)
Rotational constants (GHz): 0.495, 0.348, 0.253

C#CC[C@@H](C#N)CC=O, C7H7NO:

16
C#CC[C@@H](C#N)CC=O
H 0.16 1.01 1.60
H -1.03 -1.01 1.14
C 0.27 -1.81 -0.30
H 0.66 -3.03 -2.17
H -0.11 0.54 -1.40
C 0.47 -2.45 -1.30
C 0.03 -1.00 0.89
O -2.30 1.10 0.76
C 1.89 0.59 0.55
H -2.28 1.73 -1.14
C -1.73 1.33 -0.28
H 0.18 2.12 -0.70
C -0.25 1.13 -0.49
N 3.04 0.68 0.42
C 0.44 0.48 0.70
H 0.57 -1.41 1.73

Vibrational wavenumbers, cm⁻¹: 47, 86, 125, 149, 178, 201, 269, 329, 340, 444, 539, 630, 650, 663, 672, 755, 835, 889, 935, 981, 1026, 1092, 1128, 1213, 1253, 1300, 1322, 1375, 1404, 1419, 1456, 1489, 1780, 2180, 2295, 2952, 3043, 3070, 3078, 3088, 3121, 3462
Zero-point energy: 76.1 kcal/mol
Entropy at 298.15 K (vibrations below 60 cm^-1 counted as 60): 402.0 J/(mol K)
Rotational constants (GHz): 1.963, 1.320, 0.948